Acidities of C=C(C)C(O)C=CCc1ccccc1 (computed, gas phase, 298.15 K, machine-learned potential, ±0.03 eV)

ion formed: atom, deprotonation enthalpy (eV)
C=C(C)C([O-])C=CCc1ccccc1: O, 15.798